Bond strengths (calculated, gas phase, 298.15 K, some bonds left out, machine-learned potential, ±1.9 kJ/mol):

SC1CN(Br)CCO1:

bond,radicals formed,bond dissociation enthalpy (kJ/mol)
C-S,[SH] + BrN1C[CH]OCC1,304.4
Br-N,SC1C[N]CCO1 + [Br],199.7
S-H,[S]C1CN(Br)CCO1 + [H],366.7
C-H,S[C]1CN(Br)CCO1 + [H],392.0
C-H,SC1CN(Br)C[CH]O1 + [H],406.5

CC(=O)C=[O+][O-]:

bond,radicals formed,bond dissociation enthalpy (kJ/mol)
C-C,[CH3] + O=[C]C=[O+][O-],287.2
C-H,[CH2]C(=O)C=[O+][O-] + [H],402.8
C-H,CC(=O)[C]=[O+][O-] + [H],477.1

O=C(O)CC1CCN=N1:

bond,radicals formed,bond dissociation enthalpy (kJ/mol)
C-O,O=[C]CC1CCN=N1 + [OH],459.6
C-C,O=[C]O + [CH2]C1CCN=N1,390.7
C-C,[CH2]C(=O)O + [CH]1CCN=N1,305.3
O-H,[O]C(=O)CC1CCN=N1 + [H],461.6
C-H,O=C(O)[CH]C1CCN=N1 + [H],400.5
C-H,O=C(O)C[C]1CCN=N1 + [H],351.8
C-H,O=C(O)CC1[CH]CN=N1 + [H],413.5
C-H,O=C(O)CC1C[CH]N=N1 + [H],359.8

Cc1nc(CN)n[nH]1:

bond,radicals formed,bond dissociation enthalpy (kJ/mol)
C-C,[CH3] + NCc1n[c][nH]n1,466.7
C-C,Cc1n[c]n[nH]1 + [CH2]N,435.1
C-N,[CH2]c1n[nH]c(C)n1 + [NH2],319.6
C-H,[CH2]c1nc(CN)n[nH]1 + [H],385.9
C-H,Cc1nc([CH]N)n[nH]1 + [H],342.2
N-H,Cc1nc(C[NH])n[nH]1 + [H],421.1
N-H,CC1=NC(CN)=N[N]1 + [H],431.7

NCCCCCCCl:

bond,radicals formed,bond dissociation enthalpy (kJ/mol)
C-N,[NH2] + [CH2]CCCCCCl,357.3
C-C,[CH2]N + [CH2]CCCCCl,341.8
C-C,[CH2]CN + [CH2]CCCCl,371.6
C-C,[CH2]CCN + [CH2]CCCl,372.4
C-C,[CH2]CCCN + [CH2]CCl,372.3
C-C,[CH2]CCCCN + [CH2]Cl,370.8
C-Cl,[CH2]CCCCCN + [Cl],357.2
N-H,[NH]CCCCCCCl + [H],417.8
C-H,N[CH]CCCCCCl + [H],384.4
C-H,NC[CH]CCCCCl + [H],415.3
C-H,NCC[CH]CCCCl + [H],409.4
C-H,NCCC[CH]CCCl + [H],412.1
C-H,NCCCC[CH]CCl + [H],409.4
C-H,NCCCCC[CH]Cl + [H],407.9

O=C(O)c1cccnc1:

bond,radicals formed,bond dissociation enthalpy (kJ/mol)
C-O,O=[C]c1cccnc1 + [OH],459.8
C-C,O=[C]O + [c]1cccnc1,445.5
O-H,[O]C(=O)c1cccnc1 + [H],462.1
C-H,O=C(O)c1[c]ccnc1 + [H],475.0
C-H,O=C(O)c1c[c]cnc1 + [H],475.4
C-H,O=C(O)c1cc[c]nc1 + [H],450.2
C-H,O=C(O)c1[c]nccc1 + [H],453.2

CC(C)CCOC=O:

bond,radicals formed,bond dissociation enthalpy (kJ/mol)
C-C,[CH3] + C[CH]CCOC=O,370.0
C-C,C[CH]C + [CH2]COC=O,370.6
C-C,[CH2]C(C)C + [CH2]OC=O,375.3
C-O,[CH2]CC(C)C + [O]C=O,385.9
C-O,CC(C)CC[O] + [CH]=O,419.3
C-H,[CH2]C(C)CCOC=O + [H],425.6
C-H,C[C](C)CCOC=O + [H],405.4
C-H,CC(C)[CH]COC=O + [H],418.4
C-H,CC(C)C[CH]OC=O + [H],408.7
C-H,CC(C)CCO[C]=O + [H],413.4

CCS(=O)(=O)NCCO:

bond,radicals formed,bond dissociation enthalpy (kJ/mol)
C-C,[CH3] + [CH2]S(=O)(=O)NCCO,389.4
C-S,[CH2]C + O=[S](=O)NCCO,312.0
N-S,CC[S](=O)=O + [NH]CCO,311.5
C-N,CCS([NH])(=O)=O + [CH2]CO,376.6
C-C,[CH2]NS(=O)(=O)CC + [CH2]O,349.6
C-O,[CH2]CNS(=O)(=O)CC + [OH],402.7
C-H,[CH2]CS(=O)(=O)NCCO + [H],425.4
C-H,C[CH]S(=O)(=O)NCCO + [H],418.7
N-H,CCS(=O)(=O)[N]CCO + [H],416.7
C-H,CCS(=O)(=O)N[CH]CO + [H],396.0
C-H,CCS(=O)(=O)NC[CH]O + [H],387.2
O-H,CCS(=O)(=O)NCC[O] + [H],441.7